Calculated bond dissociation enthalpy by substituent (isolated molecules, 298.15 K, ±0.02 eV):

substituent,molecule,product,bond dissociation enthalpy (eV)
methylthio,CSCC(=O)C(O)CCl,CS[CH]C(=O)C(O)CCl + [H],3.654
methoxymethyl,COCCC(=O)C(O)CCl,COC[CH]C(=O)C(O)CCl + [H],4.084
aminomethyl,NCCC(=O)C(O)CCl,NC[CH]C(=O)C(O)CCl + [H],4.019
hydroxy,O=C(CO)C(O)CCl,O=C([CH]O)C(O)CCl + [H],3.442
methylsulfonyl,CS(=O)(=O)CC(=O)C(O)CCl,CS(=O)(=O)[CH]C(=O)C(O)CCl + [H],4.382